## Tautomeric equilibria, computed (gas phase, 298.15 K, ±0.6 kcal/mol)

tautomer A	tautomer B	ΔH (A to B) (kcal/mol)	ΔG (A to B) (kcal/mol)	B at equilibrium (%)
CC(=O)Oc1cccc2cc(Br)[nH]c12	C=C(O)Oc1cccc2cc(Br)[nH]c12	23.1	23.5	<1